Geometry, calculated (isolated molecules, Å, at the energy minimum):

CC(=O)NC[C@@H](C)CO, C6H13NO2:

Rotational constants (GHz): 2.237, 1.195, 0.928

22
CC(=O)NC[C@@H](C)CO
H 1.7634 2.8975 0.4039
H 0.2446 -2.0193 1.0726
H 0.6979 -0.1936 -2.2172
H -2.0783 -0.1192 -1.9706
N 0.8231 -0.0481 0.8567
C 2.1158 2.0051 0.9158
H 0.9860 -1.6104 -0.4739
C -2.1354 -0.6692 0.6960
C 1.6193 0.7968 0.1651
H -1.8909 0.3157 1.0984
H -3.1289 -0.6035 0.2535
C -1.1048 -1.1046 -0.3364
O -0.1703 -0.4979 -2.5171
H 3.2024 2.0095 0.8795
H 1.7887 2.0311 1.9527
H -2.1862 -1.3728 1.5274
C 0.2821 -1.2695 0.2823
C -1.0883 -0.1337 -1.5132
O 1.9305 0.6049 -1.0047
H -0.8855 0.8796 -1.1459
H -1.3791 -2.0877 -0.7286
H 0.5942 0.1893 1.8036

CC(=O)NC[C@@H](C=O)CO, C6H11NO3:

Rotational constants (GHz): 1.802, 1.061, 0.848

21
CC(=O)NC[C@@H](C=O)CO
N -0.9485 -0.4073 -0.6311
O -0.7329 -1.7144 1.8760
H -0.6733 1.2058 2.3503
H 1.6088 0.7714 -0.5231
O 1.9376 0.5566 0.3619
C -0.2122 0.6109 1.5492
H -0.6282 -2.2123 -2.3827
C -0.0313 -0.7649 2.1379
H 1.7027 1.2984 2.2188
H -1.1753 1.5735 -0.1197
H -1.2460 -1.3433 -0.4215
O 0.3728 0.8865 -1.9240
C -0.0284 -1.3502 -2.6634
H -0.3084 -1.0210 -3.6609
C -1.1957 0.6047 0.3759
H 1.0218 -1.6336 -2.6882
H 0.7947 -0.8644 2.8633
H 0.9818 2.2954 0.9569
H -2.2000 0.4348 0.7587
C -0.1831 -0.1909 -1.7168
C 1.1431 1.2643 1.2823

CC(=O)NC[C@@H](CN)CO, C6H14N2O2:

Rotational constants (GHz): 2.467, 0.768, 0.693

24
CC(=O)NC[C@@H](CN)CO
H 0.6483 -0.3976 1.3272
H 0.6085 -2.6650 -2.7332
H -2.9436 -0.4066 0.5404
H 0.5434 2.7503 1.7318
C 0.8871 -1.7090 -0.8608
H -2.1112 1.4637 -0.4651
N -1.9775 -0.2143 0.7660
O 0.0362 -2.2403 -0.1600
H -1.4873 -1.1039 0.7373
H 0.2577 1.9778 -0.5448
C -1.3940 0.6697 -0.2515
H 2.1500 -1.7887 -2.6370
C -0.3628 2.1975 1.4772
H 1.8628 0.8131 0.9564
C -0.1065 1.3201 0.2529
C 1.4385 -2.3976 -2.0837
H 2.0699 -0.1002 -1.2247
H 1.9237 -3.3189 -1.7689
N 1.3948 -0.4840 -0.5898
C 0.9864 0.2978 0.5634
H -1.3664 0.7979 2.3119
O -0.7230 1.4566 2.6234
H -1.1989 0.1474 -1.1942
H -1.1359 2.9340 1.2258

CC(=O)NC[C@@H](CO)[C@@H]1CO1, C7H13NO3:

Rotational constants (GHz): 1.674, 0.713, 0.564

24
CC(=O)NC[C@@H](CO)[C@@H]1CO1
C -1.7874 -2.3207 -1.6100
C -1.0143 -1.1916 -1.1003
H 1.6140 2.9156 -1.2954
O -0.4332 -2.1160 -2.0283
C 1.0377 -0.7278 0.2332
H -2.2775 -0.7559 1.2662
H -1.2123 -0.2158 -1.5355
H -1.9376 -3.1809 -0.9697
H 1.4586 -0.7467 1.2362
C -1.2763 -0.3270 1.2124
C 1.2625 1.7117 0.4841
H 1.6024 -1.4153 -0.3938
H -2.5296 -2.1626 -2.3812
H 1.3916 0.7221 -1.2826
H 0.7798 3.7295 0.0448
H -0.0591 0.3793 2.5145
H 2.5011 3.3993 0.1621
N 1.2180 0.6122 -0.3007
H -1.3757 0.6826 0.7970
C 1.5560 3.0141 -0.2139
O -0.7670 -0.2811 2.5227
H -0.4148 -2.2065 0.6628
O 1.0833 1.6646 1.6958
C -0.4204 -1.1829 0.2796

CC(=O)NC[C@@H](CO)[C@H]1CO1, C7H13NO3:

Rotational constants (GHz): 1.556, 0.833, 0.749

24
CC(=O)NC[C@@H](CO)[C@H]1CO1
H -0.4813 1.0386 2.9791
H 0.3410 1.8909 -0.6964
H 2.9002 0.4520 -1.4212
O -0.3220 1.7479 -1.3828
H 1.2579 -1.2907 0.5702
C 0.1488 0.6319 -2.1223
O -0.7784 -1.6370 2.0617
H -1.7975 0.1009 3.6843
O 1.6599 0.7629 0.2811
C 0.2673 -0.6384 -1.2845
C 1.3400 -0.5542 -0.2214
N -1.4470 -0.1768 0.4609
H -1.6082 0.7933 0.2510
C -1.1919 -0.5313 1.7483
H -2.1390 1.3044 2.4182
H 3.4951 -0.2959 0.1438
C 2.6561 0.0364 -0.4523
H -1.8573 -1.0016 -1.4025
H 0.5468 -1.4478 -1.9684
H 1.1042 0.8661 -2.6006
H -0.5773 0.4638 -2.9168
H -1.0119 -2.0401 -0.2500
C -1.4337 0.5534 2.7673
C -1.0717 -1.0289 -0.6466

CC(=O)NC[C@@H](CO)[Si](C)(C)C, C8H19NO2Si:

Rotational constants (GHz): 1.487, 0.435, 0.399

31
CC(=O)NC[C@@H](CO)[Si](C)(C)C
H -0.5561 -1.4630 -0.6657
N 0.2320 0.6988 -2.2144
C -0.1409 -0.6140 -0.1057
Si -1.0557 -0.5576 1.5577
H 0.1164 1.4031 2.4836
H 2.9547 0.7721 -3.8346
H 1.5050 -1.8127 0.6013
H 1.3158 0.6932 -4.5161
C 1.3552 -0.8706 0.0747
H -2.9796 -1.9470 0.8074
C -0.3287 -1.8411 2.7007
H -3.3072 -0.2343 0.5424
C 1.9677 1.2273 -3.8285
H -1.4693 0.8185 -1.0478
H -0.2323 0.2715 -2.9942
C -0.3993 0.6658 -0.9031
H 1.8470 -0.9655 -0.8992
H -0.0146 1.5254 -0.3570
C -2.8591 -0.9500 1.2343
H -1.4274 1.1414 3.3086
H -3.4361 -0.9132 2.1598
H 2.0746 2.2569 -4.1630
H 2.1495 0.8730 0.2352
H -0.8855 -1.8736 3.6386
O 2.1151 1.7267 -1.5013
H 0.7100 -1.6051 2.9343
C -0.9292 1.1334 2.3374
H -0.3611 -2.8395 2.2614
H -1.3984 1.9031 1.7228
C 1.4544 1.2389 -2.4122
O 1.9832 0.1382 0.8424